**Heats of reaction (computed, isolated molecules, 298.15 K, ±3 kJ/mol)**

reaction	type	reaction enthalpy (kJ/mol)
CCc1csc(SC)n1 + nitric acid, O[N+](=O)[O-] → CCc1nc(SC)sc1[N+](=O)[O-] + water, O	nitration of the aromatic ring with nitric acid	-107
CCc1csc(SC)n1 + chlorine, ClCl → CCc1nc(SC)sc1Cl + hydrogen chloride, Cl	chlorination of the aromatic ring	-105
CCc1csc(SC)n1 + hydrogen peroxide, OO → CCc1csc(S(C)=O)n1 + water, O	oxidation of the sulfur atom with hydrogen peroxide	-200
CCc1csc(SC)n1 + methane, C → ethane, CC + CSc1nc(C)cs1	exchange of groups with methane	11
CCc1csc(SC)n1 + chlorine, ClCl → CSc1nc(C(C)Cl)cs1 + hydrogen chloride, Cl	chlorination of a saturated carbon	-125
CCc1csc(SC)n1 + chlorine, ClCl → CSc1nc(CCCl)cs1 + hydrogen chloride, Cl	chlorination of a saturated carbon	-120
CC(O[N+](=O)[O-])P(C)C + chlorine, ClCl → CC(O[N+](=O)[O-])P(C)CCl + hydrogen chloride, Cl	chlorination of a saturated carbon	-106
CC(O[N+](=O)[O-])P(C)C + chlorine, ClCl → CP(C)C(CCl)O[N+](=O)[O-] + hydrogen chloride, Cl	chlorination of a saturated carbon	-107
CC(O[N+](=O)[O-])P(C)C + water, O → CC(O)P(C)C + nitric acid, O[N+](=O)[O-]	hydrolysis of the nitrate	27
CC(O[N+](=O)[O-])P(C)C + methane, C → ethane, CC + CP(C)CO[N+](=O)[O-]	exchange of groups with methane	23
ClC1C2C(C3CO3)C12 → C1=C2C1C2C1CO1 + hydrogen chloride, Cl	loss of hydrogen chloride	190
ClC1C2C(C3CO3)C12 + hydrogen, [H][H] → ClC1CC1CC1CO1	opening of the four-membered ring with hydrogen	-184
ClC1C2C(C3CO3)C12 + chlorine, ClCl → ClC1C2C(C3CO3)C12Cl + hydrogen chloride, Cl	chlorination of a saturated carbon	-107
ClC1C2C(C3CO3)C12 + water, O → OCC(O)C1C2C(Cl)C12	opening of the epoxide with water	-90
ClC1C2C(C3CO3)C12 + hydrogen, [H][H] → ClCC1CC1C1CO1	opening of the three-membered ring with hydrogen	-197
ClC1C2C(C3CO3)C12 + water, O → OC1C2C(C3CO3)C12 + hydrogen chloride, Cl	exchange of chlorine for hydroxyl	19
ClC1C2C(C3CO3)C12 + chlorine, ClCl → ClC1OC1C1C2C(Cl)C21 + hydrogen chloride, Cl	chlorination of a saturated carbon	-118
OCCCc1cccc(C2CC2)c1 + chlorine, ClCl → OC(Cl)CCc1cccc(C2CC2)c1 + hydrogen chloride, Cl	chlorination of a saturated carbon	-151
OCCCc1cccc(C2CC2)c1 → C=CCc1cccc(C2CC2)c1 + water, O	loss of water	34
OCCCc1cccc(C2CC2)c1 + hydrogen, [H][H] → CCCc1cccc(CCCO)c1	opening of the three-membered ring with hydrogen	-153
OCCCc1cccc(C2CC2)c1 + chlorine, ClCl → OCCCc1cc(C2CC2)ccc1Cl + hydrogen chloride, Cl	chlorination of the aromatic ring	-127
OCCCc1cccc(C2CC2)c1 + methane, C → CCCc1cccc(C2CC2)c1 + methanol, CO	exchange of groups with methane	22
OCCCc1cccc(C2CC2)c1 + nitric acid, O[N+](=O)[O-] → O=[N+]([O-])c1ccc(CCCO)cc1C1CC1 + water, O	nitration of the aromatic ring with nitric acid	-122
OCCCc1cccc(C2CC2)c1 + hydrogen, [H][H] → CC(C)c1cccc(CCCO)c1	opening of the three-membered ring with hydrogen	-157
OCCCc1cccc(C2CC2)c1 + chlorine, ClCl → OCCCc1ccc(Cl)c(C2CC2)c1 + hydrogen chloride, Cl	chlorination of the aromatic ring	-127